Bond lengths and angles, calculated (gas phase, atoms numbered as in the SMILES, hydrogens last)

CS/C=C\C=C\c1ccc(C#N)cc1

bond: length (Å)
C1-S2: 1.801
S2-C3: 1.744
C3=C4: 1.347
C4-C5: 1.443
C5=C6: 1.347
C6-C7: 1.460
C7:C8: 1.400
C8:C9: 1.386
C9:C10: 1.395
C10-C11: 1.433
C11#N12: 1.158
C10:C13: 1.399
C13:C14: 1.383
C14:C7: 1.402

angle: value (degrees)
C1-S2-C3: 99.4
S2-C3-C4: 124.4
C3-C4-C5: 124.7
C4-C5-C6: 123.0
C5-C6-C7: 126.2
C6-C7-C8: 118.8
C6-C7-C14: 123.0
C8-C7-C14: 118.2
C7-C8-C9: 121.4
C8-C9-C10: 119.6
C9-C10-C11: 120.2
C9-C10-C13: 119.9
C11-C10-C13: 120.0
C10-C11-N12: 179.9

CS/C=C/C=C\c1ccccc1

bond: length (Å)
C1-S2: 1.794
S2-C3: 1.734
C3=C4: 1.346
C4-C5: 1.449
C5=C6: 1.348
C6-C7: 1.470
C7:C8: 1.399
C8:C9: 1.388
C9:C10: 1.391
C10:C11: 1.391
C11:C12: 1.390
C12:C7: 1.399

angle: value (degrees)
C1-S2-C3: 101.8
S2-C3-C4: 128.2
C3-C4-C5: 121.5
C4-C5-C6: 126.8
C5-C6-C7: 127.3
C6-C7-C8: 119.1
C6-C7-C12: 122.6
C8-C7-C12: 118.2
C7-C8-C9: 121.0
C8-C9-C10: 120.1
C9-C10-C11: 119.5
C10-C11-C12: 120.3
C11-C12-C7: 120.7

CS/C=C\C=C\c1ccncc1

bond: length (Å)
C1-S2: 1.801
S2-C3: 1.745
C3=C4: 1.347
C4-C5: 1.443
C5=C6: 1.346
C6-C7: 1.461
C7:C8: 1.399
C8:C9: 1.385
C9:N10: 1.339
N10:C11: 1.334
C11:C12: 1.389
C12:C7: 1.396

angle: value (degrees)
C1-S2-C3: 99.4
S2-C3-C4: 124.5
C3-C4-C5: 124.6
C4-C5-C6: 123.1
C5-C6-C7: 125.9
C6-C7-C8: 123.8
C6-C7-C12: 119.7
C8-C7-C12: 116.5
C7-C8-C9: 119.4
C8-C9-N10: 124.2
C9-N10-C11: 116.3
N10-C11-C12: 123.9
C11-C12-C7: 119.7

C[Si](C)(C)/C=C\C=C\Br

bond: length (Å)
C1-Si2: 1.867
Si2-C3: 1.869
Si2-C4: 1.869
Si2-C5: 1.874
C5=C6: 1.348
C6-C7: 1.453
C7=C8: 1.336
C8-Br9: 1.877

angle: value (degrees)
C1-Si2-C3: 109.3
C1-Si2-C4: 109.3
C1-Si2-C5: 106.7
C3-Si2-C4: 110.0
C3-Si2-C5: 110.7
C4-Si2-C5: 110.7
Si2-C5-C6: 128.1
C5-C6-C7: 124.8
C6-C7-C8: 121.7
C7-C8-Br9: 122.7